## Bonds broken and formed (calculated, gas phase, 298.15 K, bond dissociation enthalpies in kcal/mol, ±0.5 kcal/mol)

CC(=O)OCC(=O)NC[SiH3] + F (hydrogen fluoride) -> CF (fluoromethane) + O=COCC(=O)NC[SiH3]: ΔH 21.4 kcal/mol
  broken: C-C in CC(=O)OCC(=O)NC[SiH3] 94.8, F-H in F (hydrogen fluoride) 136.3
  formed: C-F in CF (fluoromethane) 110.3, C-H in O=COCC(=O)NC[SiH3] 99.4

CC(=O)OC1CN(F)CCO1 + CCl (chloromethane) -> COC(C)=O (methyl acetate) + FN1CCOC(Cl)C1: ΔH 2.9 kcal/mol
  broken: O-C in CC(=O)OC1CN(F)CCO1 89.5, C-Cl in CCl (chloromethane) 83.6
  formed: O-C in COC(C)=O (methyl acetate) 87.2, C-Cl in FN1CCOC(Cl)C1 83.0

CC(=O)COCC1CC1 + C (methane) -> COCC(C)=O + CC1CC1 (methylcyclopropane): ΔH 5.7 kcal/mol
  broken: O-C in CC(=O)COCC1CC1 82.5, C-H in C (methane) 104.7
  formed: O-C in COCC(C)=O 83.0, C-H in CC1CC1 (methylcyclopropane) 98.5

OB(O)C1CCCSC1 + CCl (chloromethane) -> C (methane) + OB(O)C1CSCCC1Cl: ΔH -8.7 kcal/mol
  broken: H-C in OB(O)C1CCCSC1 97.4, C-Cl in CCl (chloromethane) 83.6
  formed: H-C in C (methane) 104.7, C-Cl in OB(O)C1CSCCC1Cl 85.0

CS(=O)(=O)c1cc(S)n[nH]1 + O (water) -> CS(=O)(=O)O + Sc1cc[nH]n1: ΔH -4.6 kcal/mol
  broken: S-C in CS(=O)(=O)c1cc(S)n[nH]1 86.7, O-H in O (water) 118.6
  formed: S-O in CS(=O)(=O)O 90.4, C-H in Sc1cc[nH]n1 119.5